Computed bond dissociation enthalpy by substituent (isolated molecules, 298.15 K, ±0.6 kcal/mol):

substituent: molecule, product, bond dissociation enthalpy (kcal/mol)
tert-butyl: COP(=O)(OC)OC(C)CCC(C)(C)C, COP(=O)(OC)O[C](C)CCC(C)(C)C + [H], 97.4
carboxy: COP(=O)(OC)OC(C)CCC(=O)O, COP(=O)(OC)O[C](C)CCC(=O)O + [H], 97.5
isopropyl: COP(=O)(OC)OC(C)CCC(C)C, COP(=O)(OC)O[C](C)CCC(C)C + [H], 97.9
ethynyl: C#CCCC(C)OP(=O)(OC)OC, C#CCC[C](C)OP(=O)(OC)OC + [H], 98.2
H: CCC(C)OP(=O)(OC)OC, CC[C](C)OP(=O)(OC)OC + [H], 98.3
nitro: COP(=O)(OC)OC(C)CC[N+](=O)[O-], COP(=O)(OC)O[C](C)CC[N+](=O)[O-] + [H], 98.5
cyclopropyl: COP(=O)(OC)OC(C)CCC1CC1, COP(=O)(OC)O[C](C)CCC1CC1 + [H], 98.5
hydroxy: COP(=O)(OC)OC(C)CCO, COP(=O)(OC)O[C](C)CCO + [H], 98.7

methyl: CSc1ccc2cccc(C)c2c1, CSc1[c]cc2cccc(C)c2c1 + [H], 111.9
amino: CSc1ccc2cccc(N)c2c1, CSc1[c]cc2cccc(N)c2c1 + [H], 112.2
vinyl: C=Cc1cccc2ccc(SC)cc12, C=Cc1cccc2c[c]c(SC)cc12 + [H], 113.3
acetamido: CSc1ccc2cccc(NC(C)=O)c2c1, CSc1[c]cc2cccc(NC(C)=O)c2c1 + [H], 113.3
cyclopropyl: CSc1ccc2cccc(C3CC3)c2c1, CSc1[c]cc2cccc(C3CC3)c2c1 + [H], 113.4
formyl: CSc1ccc2cccc(C=O)c2c1, CSc1[c]cc2cccc(C=O)c2c1 + [H], 113.4
methoxycarbonyl: COC(=O)c1cccc2ccc(SC)cc12, COC(=O)c1cccc2c[c]c(SC)cc12 + [H], 113.5
carboxy: CSc1ccc2cccc(C(=O)O)c2c1, CSc1[c]cc2cccc(C(=O)O)c2c1 + [H], 113.5
chloro: CSc1ccc2cccc(Cl)c2c1, CSc1[c]cc2cccc(Cl)c2c1 + [H], 113.6
trifluoromethyl: CSc1ccc2cccc(C(F)(F)F)c2c1, CSc1[c]cc2cccc(C(F)(F)F)c2c1 + [H], 113.6
cyano: CSc1ccc2cccc(C#N)c2c1, CSc1[c]cc2cccc(C#N)c2c1 + [H], 113.6
nitro: CSc1ccc2cccc([N+](=O)[O-])c2c1, CSc1[c]cc2cccc([N+](=O)[O-])c2c1 + [H], 113.7